## Isomers of C6H8F3NO3 (computed, isolated molecules, 298.15 K, from a machine-learned potential, ±0.02 eV)

isomer: enthalpy above the lowest of these (eV)
- O=[N+]([O-])[C@@H]1CC[C@@H](OC(F)(F)F)C1: 3.669
- CC(=O)[C@@H](N)C(=O)OCC(F)(F)F: 1.211
- CC(=O)N[C@@H](CC(F)(F)F)C(=O)O: 0.000